# Dissociation curves (computed, gas phase, molecules kept rigid in the shapes that they have in contact, zero with the same shapes far apart, from a machine-learned potential, ±0.1 kcal/mol)

## O=c1cccc[nH]1 and O=S=O, O···S

{"distance_angstrom": 2.13, "interaction_energy_kcal_per_mol": -5.8}
{"distance_angstrom": 2.33, "interaction_energy_kcal_per_mol": -9.3}
{"distance_angstrom": 2.53, "interaction_energy_kcal_per_mol": -10.2}
{"distance_angstrom": 2.73, "interaction_energy_kcal_per_mol": -9.6}
{"distance_angstrom": 2.93, "interaction_energy_kcal_per_mol": -8.5}
{"distance_angstrom": 3.23, "interaction_energy_kcal_per_mol": -6.6}
{"distance_angstrom": 3.53, "interaction_energy_kcal_per_mol": -4.9}
{"distance_angstrom": 4.03, "interaction_energy_kcal_per_mol": -3.0}
{"distance_angstrom": 4.53, "interaction_energy_kcal_per_mol": -1.9}
{"distance_angstrom": 5.53, "interaction_energy_kcal_per_mol": -0.8}
{"distance_angstrom": 6.53, "interaction_energy_kcal_per_mol": -0.4}
{"distance_angstrom": 8.53, "interaction_energy_kcal_per_mol": -0.2}

## C=CC(F)F and Nc1ccccc1, C···C

{"distance_angstrom": 3.21, "interaction_energy_kcal_per_mol": -2.7}
{"distance_angstrom": 3.41, "interaction_energy_kcal_per_mol": -4.8}
{"distance_angstrom": 3.61, "interaction_energy_kcal_per_mol": -5.3}
{"distance_angstrom": 3.81, "interaction_energy_kcal_per_mol": -5.0}
{"distance_angstrom": 4.01, "interaction_energy_kcal_per_mol": -4.5}
{"distance_angstrom": 4.31, "interaction_energy_kcal_per_mol": -3.5}
{"distance_angstrom": 4.61, "interaction_energy_kcal_per_mol": -2.6}
{"distance_angstrom": 5.11, "interaction_energy_kcal_per_mol": -1.7}
{"distance_angstrom": 5.61, "interaction_energy_kcal_per_mol": -1.1}
{"distance_angstrom": 6.61, "interaction_energy_kcal_per_mol": -0.5}
{"distance_angstrom": 7.61, "interaction_energy_kcal_per_mol": -0.2}
{"distance_angstrom": 9.61, "interaction_energy_kcal_per_mol": -0.1}

## [C-]#N and COC, N···C

{"distance_angstrom": 3.06, "interaction_energy_kcal_per_mol": -6.0}
{"distance_angstrom": 3.26, "interaction_energy_kcal_per_mol": -7.5}
{"distance_angstrom": 3.46, "interaction_energy_kcal_per_mol": -7.8}
{"distance_angstrom": 3.66, "interaction_energy_kcal_per_mol": -7.6}
{"distance_angstrom": 3.86, "interaction_energy_kcal_per_mol": -7.1}
{"distance_angstrom": 4.16, "interaction_energy_kcal_per_mol": -6.2}
{"distance_angstrom": 4.46, "interaction_energy_kcal_per_mol": -5.2}
{"distance_angstrom": 4.96, "interaction_energy_kcal_per_mol": -4.0}
{"distance_angstrom": 5.46, "interaction_energy_kcal_per_mol": -3.0}
{"distance_angstrom": 6.46, "interaction_energy_kcal_per_mol": -1.9}
{"distance_angstrom": 7.46, "interaction_energy_kcal_per_mol": -1.3}
{"distance_angstrom": 9.46, "interaction_energy_kcal_per_mol": -0.8}

## CCC1=CCC1 and CN(C)C, C···N

{"distance_angstrom": 3.18, "interaction_energy_kcal_per_mol": -1.4}
{"distance_angstrom": 3.38, "interaction_energy_kcal_per_mol": -2.4}
{"distance_angstrom": 3.58, "interaction_energy_kcal_per_mol": -2.7}
{"distance_angstrom": 3.78, "interaction_energy_kcal_per_mol": -2.6}
{"distance_angstrom": 3.98, "interaction_energy_kcal_per_mol": -2.3}
{"distance_angstrom": 4.28, "interaction_energy_kcal_per_mol": -1.8}
{"distance_angstrom": 4.58, "interaction_energy_kcal_per_mol": -1.4}
{"distance_angstrom": 5.08, "interaction_energy_kcal_per_mol": -0.8}
{"distance_angstrom": 5.58, "interaction_energy_kcal_per_mol": -0.5}
{"distance_angstrom": 6.58, "interaction_energy_kcal_per_mol": -0.2}
{"distance_angstrom": 7.58, "interaction_energy_kcal_per_mol": -0.1}
{"distance_angstrom": 9.58, "interaction_energy_kcal_per_mol": 0.0}

## PCS and c1ccncc1, S···N

{"distance_angstrom": 3.06, "interaction_energy_kcal_per_mol": -2.3}
{"distance_angstrom": 3.26, "interaction_energy_kcal_per_mol": -4.2}
{"distance_angstrom": 3.46, "interaction_energy_kcal_per_mol": -4.6}
{"distance_angstrom": 3.66, "interaction_energy_kcal_per_mol": -4.4}
{"distance_angstrom": 3.86, "interaction_energy_kcal_per_mol": -3.9}
{"distance_angstrom": 4.16, "interaction_energy_kcal_per_mol": -3.0}
{"distance_angstrom": 4.46, "interaction_energy_kcal_per_mol": -2.2}
{"distance_angstrom": 4.96, "interaction_energy_kcal_per_mol": -1.4}
{"distance_angstrom": 5.46, "interaction_energy_kcal_per_mol": -0.9}
{"distance_angstrom": 6.46, "interaction_energy_kcal_per_mol": -0.4}
{"distance_angstrom": 7.46, "interaction_energy_kcal_per_mol": -0.2}
{"distance_angstrom": 9.46, "interaction_energy_kcal_per_mol": -0.1}

## SC=C=CCS and CN(C)C, S···N

{"distance_angstrom": 3.18, "interaction_energy_kcal_per_mol": -4.8}
{"distance_angstrom": 3.38, "interaction_energy_kcal_per_mol": -6.6}
{"distance_angstrom": 3.58, "interaction_energy_kcal_per_mol": -7.0}
{"distance_angstrom": 3.78, "interaction_energy_kcal_per_mol": -6.7}
{"distance_angstrom": 3.98, "interaction_energy_kcal_per_mol": -6.2}
{"distance_angstrom": 4.28, "interaction_energy_kcal_per_mol": -5.1}
{"distance_angstrom": 4.58, "interaction_energy_kcal_per_mol": -4.1}
{"distance_angstrom": 5.08, "interaction_energy_kcal_per_mol": -2.8}
{"distance_angstrom": 5.58, "interaction_energy_kcal_per_mol": -1.9}
{"distance_angstrom": 6.58, "interaction_energy_kcal_per_mol": -0.8}
{"distance_angstrom": 7.58, "interaction_energy_kcal_per_mol": -0.3}
{"distance_angstrom": 9.58, "interaction_energy_kcal_per_mol": 0.0}